Relaxed molecules: calculated positions (bohr); atoms in the order of the SMILES, hydrogens last

Positions:
C1 4.232 10.296 -2.643
C2 3.479 7.904 -2.984
C3 2.848 6.198 -0.943
C4 2.104 3.789 -1.304
C5 1.468 2.069 0.714
C6 0.741 -0.311 0.270
O7 0.324 -1.958 2.208
C8 -1.300 -3.935 1.769
C9 -0.907 -6.105 3.199
C10 -2.512 -8.154 2.895
C11 -4.497 -8.051 1.170
C12 -4.875 -5.867 -0.237
C13 -3.288 -3.789 0.062
H14 4.407 11.087 -0.765
H15 4.687 11.506 -4.221
H16 3.320 7.160 -4.887
H17 2.997 6.925 0.970
H18 1.962 3.077 -3.223
H19 1.604 2.716 2.650
H20 0.553 -1.091 -1.615
H21 0.647 -6.149 4.520
H22 -2.208 -9.841 4.006
H23 -5.741 -9.652 0.936
H24 -6.426 -5.758 -1.561
H25 -3.626 -2.070 -0.989

SMILES: C=C/C=C/C=C/Oc1ccccc1


Positions:
C1 -4.674 1.918 -1.690
C2 -4.328 -0.051 -0.167
C3 -1.876 -1.432 0.222
N4 0.196 -0.208 -1.033
C5 2.289 -1.435 -1.754
C6 4.441 -0.259 -2.574
C7 4.649 2.434 -2.600
O8 2.952 3.911 -1.962
C9 -1.390 -1.775 3.032
C10 0.481 -0.277 4.392
O11 0.990 -2.842 3.670
H12 -3.163 2.693 -2.826
H13 -6.509 2.797 -1.843
H14 -5.903 -0.773 0.926
H15 -2.059 -3.334 -0.578
H16 0.370 1.707 -1.006
H17 2.187 -3.477 -1.670
H18 6.027 -1.388 -3.173
H19 6.469 3.215 -3.233
H20 -2.972 -2.557 4.082
H21 1.572 1.125 3.379
H22 0.258 0.015 6.403

SMILES: C=C[C@@H](N/C=C\C=O)[C@@H]1CO1


Positions:
C1 8.532 0.734 -5.116
O2 7.449 -1.214 -3.641
C3 5.493 -0.558 -2.112
C4 4.515 1.872 -1.906
C5 2.500 2.324 -0.271
C6 1.435 0.402 1.167
C7 -0.787 0.928 2.859
C8 -3.334 0.479 1.574
O9 -3.678 -2.041 0.745
C10 -3.920 -3.882 2.681
O11 -5.176 1.196 3.305
C12 -7.678 1.241 2.326
C13 -3.481 2.114 -0.852
O14 -3.423 4.375 -0.752
O15 -3.666 0.848 -3.022
C16 2.454 -2.026 0.937
C17 4.454 -2.511 -0.673
H18 9.312 2.224 -3.925
H19 7.146 1.547 -6.407
H20 10.040 -0.142 -6.192
H21 5.285 3.419 -2.989
H22 1.736 4.217 -0.138
H23 -0.729 -0.226 4.564
H24 -0.795 2.899 3.449
H25 -4.293 -5.660 1.730
H26 -5.477 -3.422 3.945
H27 -2.190 -4.051 3.784
H28 -8.207 -0.592 1.543
H29 -8.905 1.691 3.906
H30 -7.872 2.693 0.876
H31 -3.669 -0.934 -2.597
H32 1.677 -3.562 2.040
H33 5.249 -4.383 -0.846

SMILES: COc1ccc(CC(OC)(OC)C(=O)O)cc1